## Geometry, calculated (isolated molecules, Å, at the energy minimum)

25
C10H11NO3
H 4.4081 -1.6277 -0.5208
H -0.1728 1.4656 -2.4059
C 2.0950 0.2258 -2.1617
C -1.9343 0.6858 0.1855
H 4.1454 -0.2590 -2.5667
C -2.4160 -0.5339 2.8392
O -2.2266 1.3540 1.3364
C 1.0143 0.0735 -1.2972
H 0.3405 -0.8195 0.5434
C 3.4615 -1.1541 -0.7391
O -2.5120 -0.3143 -0.1697
H -3.0630 -1.1233 3.5126
C -3.0981 0.6421 2.1848
C -0.3118 0.7158 -1.6275
H 2.4947 -1.8991 1.0288
O -1.2616 -0.8236 2.6630
H -3.9744 0.2787 1.6457
H -1.0112 -0.0295 -2.0034
C 2.3866 -1.3051 0.1322
H -0.4550 2.0329 0.0327
C 3.3140 -0.3869 -1.8881
H 1.9837 0.8295 -3.0538
H -3.4219 1.3394 2.9569
C 1.1681 -0.6965 -0.1438
N -0.9535 1.3293 -0.4836
SMILES: O=CCOC(=O)NCc1ccccc1

24
C7H15OP
C -1.4796 0.0784 2.6838
H -1.5514 0.7451 3.5403
C 2.0379 0.7517 -1.9516
O -2.2117 0.7003 1.6413
H -2.0838 0.1675 0.8514
C -0.0186 -0.1433 2.3031
H -0.3481 2.5206 -1.9755
H 0.4919 -0.6044 3.1522
H 1.3877 -1.9250 -1.6193
P 0.8979 1.0319 -0.5357
H 2.3585 1.7264 -2.3183
H -0.2198 -2.0754 1.2832
C 0.3842 -1.7305 -1.2401
H 1.5808 0.2019 -2.7740
H -0.9005 0.8571 -2.2302
C -0.5861 1.5807 -1.4769
H -0.2187 -1.4045 -2.0893
H 0.4496 0.8189 2.1012
H -0.0272 -2.6701 -0.8723
C 0.0742 -1.0408 1.1091
H 2.9240 0.2169 -1.6115
H -1.4040 1.7682 -0.7829
C 0.4041 -0.6955 -0.1471
H -1.9413 -0.8760 2.9591
SMILES: C/C(=C/CCO)P(C)C

25
C6H9N5O2S2Si
O 1.3368 0.4829 1.3711
H 1.5741 -1.1229 -2.0925
H -0.5782 1.5166 -0.9365
N -2.9203 -1.9441 -1.6730
O -1.2118 -0.5021 3.3967
H 1.9825 -1.8693 -0.5493
C 3.3698 1.0812 -0.4038
H 0.6789 1.9374 -2.1064
N 0.1297 -0.0614 3.2398
Si 1.5996 0.5523 -0.3004
S -3.3877 -1.0523 2.0424
H 3.5206 2.0441 0.0841
H 4.0238 0.3531 0.0757
C 0.2246 0.0851 1.9431
H 0.5927 2.7879 -0.5645
C 0.4636 1.8166 -1.0433
H 0.3023 -1.4580 -0.9136
S -3.8220 -0.5790 -1.9647
C 1.3360 -1.1324 -1.0271
N -0.9176 -0.2038 1.2254
C -1.7238 -0.5508 2.1747
C -3.4187 -1.0898 0.2851
N -4.0449 -0.1699 -0.4179
H 3.6797 1.1786 -1.4454
N -2.7898 -2.0999 -0.3997
SMILES: C[Si](C)(C)Oc1noc(Sc2nnsn2)n1

52
C18H28N4O2
H -0.2981 1.7462 -1.7723
H -1.5956 -2.0233 -1.6794
C 0.7339 -2.8044 -0.3589
H -0.8272 -3.0516 1.0888
H 2.3843 -1.1019 -2.3631
C 2.8002 1.3057 2.4129
H 1.0256 -1.2825 2.7388
H -1.2458 0.9312 2.9922
H -3.8685 -0.2691 -0.4112
C -1.2942 -0.3010 1.2709
C -1.1132 -0.4887 -0.2496
N -2.6969 3.2889 -3.0303
H -2.0219 0.0432 -2.0968
H -0.7397 -1.0887 1.7725
C -0.9511 1.0344 1.9480
H -1.0557 -3.9895 -0.3741
H 2.5228 0.0045 -4.5724
N 1.1243 -1.4516 0.0426
H 0.8998 0.6759 -4.3586
H 0.6260 0.3228 5.0171
C 1.6981 -0.2838 -2.6112
H 0.8171 0.5340 -0.3633
O 0.4172 -0.5312 -2.0645
C 2.9552 2.4538 1.6385
C -1.5978 -1.9181 -0.5931
C 1.5513 -0.1591 -4.1083
C 1.3379 -0.4683 3.3885
H 1.1185 -1.0686 -4.5209
H 2.2967 -0.7478 3.8338
C -2.0679 2.6759 -2.2776
N 1.9388 3.0771 1.0598
C -0.7249 -3.0209 0.0033
N 0.7102 2.5792 1.2082
C 0.3735 -0.4251 -0.6448
C -3.3757 0.6863 -0.5826
H 3.9249 2.9046 1.4789
H -1.5322 1.8507 1.5251
H -2.6285 -2.0426 -0.2574
H 2.1102 0.6386 -2.1814
C 0.4906 1.4646 1.9114
H 1.3713 -3.5132 0.1691
H -2.3451 -0.4970 1.4922
H -3.9717 1.2402 -1.3062
C 1.5373 0.7778 2.5660
H -1.1611 2.4421 -0.4188
H -3.3895 1.2460 0.3530
H 3.6575 0.8425 2.8842
C -1.9537 0.5004 -1.1083
H 0.8683 -2.9635 -1.4356
O 0.3376 -0.3394 4.3852
C -1.2878 1.8714 -1.3372
H 2.1144 -1.3073 -0.1031
SMILES: CCO[C@@H]1NCCC[C@]1(CCc1nnccc1CO)[C@@H](C)CC#N

45
C13H22BBrF3NO4
H -1.7472 -1.2917 2.8505
H -2.7403 -0.7364 1.5302
O -1.8570 1.4539 2.8337
C -0.6634 -0.0825 -0.2021
O -1.9927 0.3103 -0.6916
H 3.0892 2.0964 -0.0365
H 3.8958 -0.0328 -0.9730
H -1.3745 -1.2929 -2.8017
N 2.9164 0.9079 1.7395
F -3.8507 1.3907 -0.4952
C -1.6644 -2.5614 1.1165
C 0.4490 0.6899 -1.0098
H -2.5897 -2.0849 -0.7726
H 1.1124 0.1697 -3.0458
H -2.4964 -3.1920 1.4321
H -0.7471 -3.0490 1.4616
B -0.6558 1.0061 2.3660
C 0.2117 0.1567 -2.4433
F -2.3659 2.1823 -1.8252
H 3.0249 0.9171 -2.1694
C -0.4090 -1.2346 -2.3107
Br 0.6361 -2.6403 -3.1791
C -0.5331 -1.4926 -0.8169
C 2.9313 0.0856 -1.4702
H 1.3048 1.0888 2.6387
C 2.3593 1.4918 0.5076
C -2.5385 1.5235 -0.6478
H -0.3397 2.3658 -1.6218
H 0.2962 -0.7356 1.5405
C -0.6484 -0.2173 1.3358
C 1.8583 0.3722 -0.4220
H 3.4714 1.5975 2.2315
H 0.4211 -1.8883 -0.4616
H 1.7675 -0.5228 0.1939
H -1.4489 -3.4244 -0.8625
H 3.5420 0.1416 1.5232
C -1.6310 -2.4518 -0.4016
C -1.7753 -1.1876 1.7651
H 2.7356 -0.8260 -2.0321
H -0.5112 0.8104 -2.9316
H -1.7293 2.1174 3.5152
H 1.5553 2.1570 0.7997
O 0.4694 1.4895 2.9475
F -2.0829 2.3226 0.2996
O 0.3446 2.1003 -1.0042
SMILES: C[C@@H](CN)[C@@]1(O)C[C@@H](Br)[C@@H]2CCC[C@H](B(O)O)[C@]21OC(F)(F)F

45
C13H22BBrF3NO4
C -0.9524 0.6661 -1.2300
H 2.2422 0.3605 0.0517
F 2.7880 -1.3566 -1.1951
H -0.2860 0.9617 -3.2527
C -0.6202 1.5652 -2.4115
H 2.2146 1.3093 -2.1554
H -0.1588 3.1298 1.9195
H 0.0471 3.2628 -1.2744
H 1.1707 -1.5758 3.5448
C -0.6330 -1.9241 2.6269
H 0.7814 3.1406 -2.8625
O -0.0991 2.5784 1.1372
Br -2.5167 -0.8905 -3.1928
B 1.0331 1.8087 1.0571
C -2.0011 -0.0280 1.8107
N 0.7500 -2.2858 2.9594
O 0.6389 -2.2569 0.2685
H -1.2211 -1.6649 3.5116
C -0.6539 -0.7332 1.6573
H 0.7871 -3.1587 3.4676
H -2.2561 -2.1417 -0.0014
H -2.1324 0.2695 2.8515
H 0.1315 -0.0602 2.0154
F 2.4036 -1.0468 -3.2820
C 1.6943 1.8771 -1.3836
H -2.8238 -0.6980 1.5598
C 0.2842 -0.0615 -0.7068
H 1.8616 2.4691 2.7301
H 2.3979 2.6360 -1.0328
H -1.1183 -2.3888 -1.3183
C -2.0327 -0.4279 -1.3545
H 1.0426 -2.2929 1.1533
H -2.9752 -0.0774 -0.9468
O 0.7406 -0.7345 -1.9297
H -1.5157 2.1004 -2.7312
C -1.4938 -1.6558 -0.6094
H -2.0896 0.8687 1.2077
C -0.2778 -1.1887 0.2155
F 1.5677 -2.7491 -2.2954
H -1.2774 1.3248 -0.4259
C 0.4673 2.5587 -1.9950
C 1.3446 0.9175 -0.2104
C 1.8441 -1.4580 -2.1298
O 2.0063 1.8401 2.0217
H -1.1046 -2.7894 2.1600
SMILES: C[C@@H](CN)[C@@]1(O)C[C@H](Br)[C@@H]2CCC[C@@H](B(O)O)[C@]21OC(F)(F)F